## Computed bonds broken and formed (isolated molecules, 298.15 K, bond dissociation enthalpies in kJ/mol, ±2 kJ/mol)

OC=COCC(F)(F)F + hydrogen, [H][H] → OC=CO + CC(F)(F)F: ΔH -98.4 kJ/mol
  broken: O-C in OC=COCC(F)(F)F 211.9, H-H in hydrogen, [H][H] 435.4
  formed: O-H in OC=CO 301.7, C-H in CC(F)(F)F 444.0